One bond to hydrogen stretched or pressed, computed positions (Å) and forces (kcal/mol/Å, ±0.2). Atoms in the order of the SMILES, hydrogens last

| molecule | bond | relaxed length (Å) | length (Å) | force on H, away from its neighbour (kcal/mol/Å) | energy above the relaxed shape (kcal/mol) |
| --- | --- | --- | --- | --- | --- |
| COc1ccc([C@H]2CC[C@H](C=O)CC2)cc1 | C9–H25 | 1.089 | 1.199 | -60.3 | 3.6 |
| Nc1ccc(NC(=O)NCc2ccccc2)cc1 | C10–H25 | 1.094 | 1.204 | -58.0 | 3.5 |
| O=C(O)[C@@H]1CC[C@@H](Cl)C1 | C6–H14 | 1.093 | 1.312 | -88.8 | 12.0 |
| CC(=O)C[C@@H](O)/C=C/N | N9–H19 | 1.007 | 0.928 | 108.9 | 4.0 |
| CCc1ccc(OC(C)=O)o1 | C1–H12 | 1.088 | 1.306 | -91.2 | 12.2 |
| N[C@@](O)(Cl)CO | N1–H8 | 1.015 | 0.893 | 181.6 | 9.7 |
| CC#CCC(=O)OC[S@@](C)=O | C10–H21 | 1.087 | 0.955 | 151.3 | 8.7 |

## COc1ccc([C@H]2CC[C@H](C=O)CC2)cc1

34
positions, forces
C -5.080 0.760 2.701 0.2 0.4 -0.1
O -3.787 1.315 2.838 -0.3 -0.3 -0.3
C -2.834 0.864 1.978 -0.4 0.4 0.7
C -3.050 -0.090 0.991 0.2 0.1 -0.2
C -1.990 -0.471 0.166 0.5 -0.5 -0.5
C -0.720 0.074 0.299 -0.3 0.1 -0.4
C 0.410 -0.358 -0.600 0.3 -1.4 0.1
C 0.991 0.807 -1.406 0.8 1.6 -1.0
C 2.115 0.349 -2.327 20.1 41.7 -26.9
C 3.209 -0.353 -1.540 1.5 1.9 -1.3
C 4.337 -0.838 -2.409 0.3 0.1 -0.6
O 4.387 -0.719 -3.609 0.0 -0.4 0.9
C 2.643 -1.530 -0.737 -1.0 0.5 -0.1
C 1.520 -1.066 0.183 -0.3 0.0 -0.6
C -0.529 1.032 1.303 0.9 0.4 0.3
C -1.564 1.424 2.131 -0.1 -0.3 -0.5
H -5.066 -0.318 2.869 0.0 -0.4 0.0
H -5.497 0.967 1.714 0.0 0.0 0.2
H -5.693 1.235 3.460 0.0 0.2 0.0
H -4.019 -0.541 0.849 -0.3 -0.1 0.0
H -2.168 -1.215 -0.601 -0.1 0.2 0.1
H 0.001 -1.082 -1.315 0.2 0.3 0.3
H 1.372 1.564 -0.714 0.0 0.2 0.1
H 0.196 1.281 -1.984 -0.1 0.2 0.0
H 2.573 1.275 -2.935 -22.9 -46.9 30.3
H 1.723 -0.347 -3.075 1.0 2.2 -0.9
H 3.657 0.348 -0.823 -0.1 -0.1 0.1
H 5.156 -1.350 -1.865 -0.2 0.1 -0.2
H 2.255 -2.275 -1.438 -0.1 -0.4 0.0
H 3.435 -2.013 -0.161 0.2 0.1 0.0
H 1.101 -1.914 0.727 0.1 -0.1 0.1
H 1.925 -0.378 0.931 0.1 0.2 0.2
H 0.447 1.481 1.440 -0.3 -0.1 0.0
H -1.415 2.164 2.904 0.0 0.2 0.2

## Nc1ccc(NC(=O)NCc2ccccc2)cc1

33
positions, forces
N 0.911 2.295 -4.935 -0.1 -0.8 0.3
C 0.698 1.969 -3.586 0.1 -0.4 -1.0
C 0.658 2.960 -2.609 -0.1 0.5 0.3
C 0.509 2.650 -1.262 0.2 0.3 -0.2
C 0.394 1.319 -0.869 -0.1 -0.8 0.7
N 0.275 0.907 0.475 -0.4 1.0 -0.1
C -0.163 1.673 1.523 -0.3 0.8 -1.2
O -0.433 2.859 1.454 0.4 -0.9 0.3
N -0.296 0.977 2.713 2.3 -3.1 0.1
C 0.409 -0.256 3.014 48.6 6.1 -12.7
C -0.186 -1.474 2.342 2.6 0.7 -0.8
C 0.648 -2.466 1.833 0.6 -0.4 -0.1
C 0.113 -3.597 1.222 0.1 -0.6 0.2
C -1.264 -3.740 1.112 -0.2 -0.2 -0.2
C -2.103 -2.749 1.613 -0.4 0.3 -0.1
C -1.568 -1.621 2.222 0.8 0.3 0.1
C 0.436 0.321 -1.842 -0.1 0.1 -0.3
C 0.590 0.639 -3.183 0.0 -0.4 0.5
H 0.593 3.219 -5.176 -0.1 0.5 -0.2
H 0.531 1.617 -5.576 0.2 0.3 0.4
H 0.747 3.998 -2.901 0.0 0.0 0.0
H 0.469 3.432 -0.523 -0.1 0.0 0.0
H 0.260 -0.090 0.606 0.2 -0.3 0.2
H -0.444 1.613 3.477 0.5 0.1 0.3
H 1.574 -0.178 2.721 -56.0 -4.3 14.5
H 0.359 -0.388 4.095 2.1 0.4 -0.9
H 1.723 -2.351 1.907 -0.5 0.2 0.0
H 0.772 -4.359 0.829 0.0 0.2 0.0
H -1.682 -4.613 0.631 0.0 0.0 0.1
H -3.175 -2.851 1.521 0.1 -0.1 0.0
H -2.215 -0.837 2.590 -0.4 0.2 0.1
H 0.344 -0.718 -1.546 0.1 0.2 -0.1
H 0.625 -0.154 -3.920 0.0 0.2 0.1

## O=C(O)[C@@H]1CC[C@@H](Cl)C1

18
positions, forces
O -0.157 1.015 2.447 -0.4 -0.1 -0.7
C -0.665 1.238 1.379 0.6 -0.2 0.9
O -1.234 2.426 1.086 -0.3 0.3 -0.1
C -0.714 0.305 0.201 0.3 0.1 0.4
C -0.377 -1.157 0.560 4.0 1.5 1.8
C 0.896 -1.494 -0.228 59.2 19.1 40.4
C 0.843 -0.569 -1.432 3.8 2.2 3.8
Cl -0.352 -1.187 -2.629 0.0 -0.9 0.7
C 0.344 0.740 -0.843 0.8 0.0 -0.2
H -1.127 2.979 1.871 0.0 -0.2 -0.2
H -1.704 0.383 -0.243 -0.2 -0.1 -0.1
H -0.236 -1.275 1.630 -0.4 0.0 0.0
H -1.193 -1.805 0.248 0.4 -0.7 -0.6
H 1.958 -1.171 0.471 -71.5 -21.8 -47.9
H 0.974 -2.542 -0.503 4.0 0.9 2.7
H 1.779 -0.478 -1.971 0.2 -0.1 -0.4
H -0.048 1.428 -1.585 -0.4 0.1 -0.4
H 1.190 1.218 -0.343 -0.3 -0.2 -0.1

## CC(=O)C[C@@H](O)/C=C/N

20
positions, forces
C -2.432 -0.977 2.181 -0.3 -0.2 0.3
C -1.856 -0.885 0.795 -0.8 -0.7 -1.4
O -2.329 -1.518 -0.131 0.6 0.7 1.2
C -0.669 0.031 0.611 0.5 -0.6 -0.2
C -0.020 -0.069 -0.767 0.3 0.4 0.0
O -0.957 0.283 -1.776 -0.6 -0.5 -0.1
C 1.152 0.845 -0.880 -0.4 1.0 0.2
C 2.391 0.401 -1.100 1.4 -2.9 0.5
N 3.548 1.177 -1.112 17.3 -103.5 8.4
H -2.686 0.019 2.545 0.1 0.0 0.0
H -3.314 -1.609 2.177 0.2 0.1 0.0
H -1.685 -1.386 2.862 -0.1 0.0 0.0
H 0.063 -0.185 1.394 -0.1 0.1 -0.1
H -1.009 1.057 0.780 -0.2 0.4 0.1
H 0.320 -1.100 -0.915 -0.1 -0.3 0.0
H -1.680 -0.349 -1.690 0.6 0.5 -0.1
H 0.956 1.907 -0.773 -0.1 -0.2 0.2
H 2.569 -0.660 -1.224 -0.5 0.2 0.0
H 3.394 2.086 -1.216 -17.6 107.0 -10.4
H 4.254 0.853 -1.751 -0.3 -1.6 1.5

## CCc1ccc(OC(C)=O)o1

21
positions, forces
C -0.640 3.180 1.205 -40.2 63.5 18.0
C -1.040 2.692 -0.185 -3.1 3.9 0.1
C -0.330 1.455 -0.591 1.0 -0.6 1.6
C 0.544 1.144 -1.577 0.1 0.0 -0.3
C 0.882 -0.248 -1.432 0.1 0.3 0.2
C 0.175 -0.654 -0.352 -0.8 0.5 0.5
O 0.004 -1.804 0.350 0.2 0.3 -0.3
C 0.655 -2.937 -0.042 1.0 -0.7 -0.9
C 0.321 -4.056 0.893 -0.3 -0.7 -0.9
O 1.384 -2.994 -0.991 -1.0 0.3 1.1
O -0.564 0.340 0.180 0.2 -0.3 -0.3
H -1.308 4.255 1.526 47.0 -75.0 -21.8
H 0.424 3.411 1.242 -2.0 4.1 0.8
H -0.845 2.416 1.952 -2.7 3.6 1.3
H -2.117 2.515 -0.216 0.3 0.1 0.0
H -0.820 3.453 -0.933 -0.1 0.0 0.1
H 0.909 1.820 -2.330 0.0 -0.1 0.1
H 1.540 -0.846 -2.029 0.0 0.0 -0.1
H 0.716 -3.831 1.880 0.3 0.2 0.7
H -0.758 -4.157 0.983 0.1 0.0 0.0
H 0.759 -4.975 0.519 -0.1 0.5 0.2

## N[C@@](O)(Cl)CO

12
positions, forces
N -0.641 1.356 0.110 -150.3 -57.7 -68.4
C -0.573 -0.072 -0.024 -3.8 -0.7 -1.3
O -0.751 -0.658 1.213 -0.6 0.7 0.6
Cl -1.888 -0.560 -1.173 0.3 -0.5 0.0
C 0.730 -0.629 -0.582 0.4 0.4 -0.1
O 1.810 -0.209 0.224 0.0 0.4 -1.0
H -0.793 1.792 -0.788 -3.1 -1.1 0.3
H 0.142 1.639 0.434 157.2 59.3 69.0
H -1.402 -0.119 1.678 0.4 -0.7 -0.3
H 0.657 -1.716 -0.638 -0.2 0.2 0.0
H 0.895 -0.229 -1.579 0.0 -0.2 0.2
H 1.706 -0.632 1.080 -0.2 -0.1 0.7

## CC#CCC(=O)OC[S@@](C)=O

21
positions, forces
C 0.539 0.002 -3.403 0.1 -0.4 -0.4
C -0.478 -0.158 -2.368 0.7 0.0 -0.7
C -1.322 -0.290 -1.519 -0.7 -0.3 0.7
C -2.323 -0.471 -0.469 -0.3 0.4 -0.2
C -1.684 -0.621 0.894 0.2 0.4 0.2
O -1.854 -1.537 1.646 0.0 0.0 -0.1
O -0.890 0.444 1.161 -0.4 -0.3 0.1
C -0.139 0.368 2.359 0.0 -0.4 0.2
S 1.412 -0.558 2.100 -2.1 0.9 0.5
C 2.047 0.533 0.825 -128.6 54.0 39.6
O 2.196 -0.306 3.331 0.6 0.0 0.2
H 0.682 -0.928 -3.951 -0.1 0.5 0.4
H 1.493 0.289 -2.965 -0.1 0.0 -0.1
H 0.246 0.774 -4.112 0.1 0.0 0.1
H -2.920 -1.362 -0.646 -0.1 0.1 0.0
H -2.991 0.392 -0.436 0.4 -0.4 0.0
H 0.132 1.380 2.651 0.1 -0.2 -0.2
H -0.681 -0.147 3.148 0.0 -0.1 0.0
H 1.353 0.537 -0.015 -1.3 1.0 1.3
H 2.170 1.528 1.247 -2.4 0.8 0.6
H 2.894 0.181 0.559 134.0 -56.1 -42.2